**Electron affinities of radicals, computed (isolated molecules, 298.15 K, machine-learned potential, ±2 kJ/mol)**

radical: anion, electron affinity (kJ/mol)
C#CC1CC[C](S(C)(=O)=O)CC1: C#CC1CC[C-](S(C)(=O)=O)CC1, 189
C#CC1CCC(S([CH2])(=O)=O)CC1: C#CC1CCC(S([CH2-])(=O)=O)CC1, 229
[C]#CC1CCC(S(C)(=O)=O)CC1: [C-]#CC1CCC(S(C)(=O)=O)CC1, 330